# Bond lengths and angles (calculated, gas phase, atoms numbered as in the SMILES, hydrogens last)

## CC(=O)N[C@@H]1O[C@@H]2CC[C@@H]2[C@@H]1S(N)(=O)=O

bond     length (Å)
C1-C2    1.502
C2=O3    1.226
C2-N4    1.353
N4-C5    1.447
C5-O6    1.408
O6-C7    1.428
C7-C8    1.543
C8-C9    1.552
C9-C10   1.553
C10-C11  1.521
C11-S12  1.778
S12-N13  1.628
S12=O14  1.432
S12=O15  1.429
C11-C5   1.545
C10-C7   1.549

angle       value (degrees)
C1-C2-O3    122.2
C1-C2-N4    115.8
O3-C2-N4    122.0
C2-N4-C5    122.2
N4-C5-O6    109.8
N4-C5-C11   116.3
O6-C5-C11   103.5
C5-O6-C7    110.8
O6-C7-C8    115.6
O6-C7-C10   107.4
C8-C7-C10   90.1
C7-C8-C9    90.0
C8-C9-C10   89.6
C9-C10-C11  119.7

## CC(=O)N[C@@H]1OC[C@@H](C)[C@@]1(C)C(F)(F)F

bond     length (Å)
C1-C2    1.508
C2=O3    1.218
C2-N4    1.364
N4-C5    1.454
C5-O6    1.408
O6-C7    1.432
C7-C8    1.523
C8-C9    1.520
C8-C10   1.541
C10-C11  1.524
C10-C12  1.525
C12-F13  1.337
C12-F14  1.341
C12-F15  1.340
C10-C5   1.549

angle       value (degrees)
C1-C2-O3    122.5
C1-C2-N4    115.8
O3-C2-N4    121.7
C2-N4-C5    120.9
N4-C5-O6    107.2
N4-C5-C10   113.2
O6-C5-C10   106.8
C5-O6-C7    110.9
O6-C7-C8    106.6
C7-C8-C9    113.6
C7-C8-C10   103.2
C9-C8-C10   118.3
C8-C10-C11  112.8
C8-C10-C12  113.2